**Vibrations (computed, gas phase, harmonic)**

N#Cc1ccc(CC(=O)SCCC(=O)O)cc1, C12H11NO3S

Frequencies (harmonic, cm-1): 10, 20, 33, 43, 55, 72, 94, 137, 144, 164, 237, 271, 305, 319, 379, 407, 416, 450, 489, 513, 522, 548, 555, 593, 619, 655, 658, 684, 710, 717, 779, 798, 835, 854, 871, 928, 945, 972, 976, 991, 1041, 1053, 1068, 1131, 1158, 1200, 1202, 1207, 1219, 1230, 1248, 1306, 1317, 1322, 1331, 1351, 1431, 1445, 1445, 1467, 1480, 1546, 1613, 1658, 1734, 1816, 2281, 3052, 3065, 3090, 3117, 3126, 3154, 3186, 3194, 3211, 3212, 3770
Zero-point energy: 551.7 kJ/mol
Entropy at 298.15 K (vibrations below 60 cm^-1 counted as 60): 551.4 J/(mol K)
Rotational constants (GHz): 0.600, 0.241, 0.197

N#Cc1ccc(CC(=O)SCCF)cc1, C11H10FNOS

Frequencies (harmonic, cm-1): 16, 19, 44, 57, 77, 112, 136, 151, 193, 237, 278, 319, 371, 407, 415, 450, 457, 522, 548, 555, 592, 655, 680, 703, 716, 779, 830, 836, 854, 870, 946, 975, 981, 991, 1041, 1044, 1065, 1110, 1131, 1200, 1209, 1220, 1230, 1232, 1268, 1305, 1323, 1330, 1352, 1419, 1437, 1445, 1479, 1520, 1546, 1613, 1659, 1735, 2281, 3063, 3064, 3077, 3124, 3127, 3143, 3187, 3194, 3211, 3212
Zero-point energy: 492.7 kJ/mol
Entropy at 298.15 K (vibrations below 60 cm^-1 counted as 60): 512.9 J/(mol K)
Rotational constants (GHz): 0.927, 0.260, 0.235

N#Cc1ccc(CC(=O)SCCN)cc1, C11H12N2OS

Frequencies (harmonic, cm-1): 18, 22, 34, 64, 77, 115, 130, 150, 208, 246, 257, 297, 314, 362, 407, 413, 449, 466, 508, 548, 554, 592, 655, 673, 702, 715, 778, 816, 835, 854, 870, 876, 925, 947, 975, 991, 1006, 1041, 1054, 1118, 1131, 1156, 1200, 1209, 1220, 1230, 1248, 1305, 1316, 1322, 1351, 1386, 1405, 1445, 1449, 1480, 1496, 1547, 1613, 1659, 1671, 1740, 2282, 3044, 3059, 3065, 3091, 3123, 3125, 3186, 3195, 3211, 3212, 3498, 3580
Zero-point energy: 558.1 kJ/mol
Entropy at 298.15 K (vibrations below 60 cm^-1 counted as 60): 519.0 J/(mol K)
Rotational constants (GHz): 1.528, 0.210, 0.206

NC(=O)CC(=O)SCCCl, C5H8ClNO2S

Frequencies (harmonic, cm-1): 28, 39, 50, 76, 105, 191, 237, 251, 272, 356, 383, 399, 500, 539, 560, 583, 688, 739, 751, 781, 801, 888, 953, 992, 1056, 1073, 1136, 1159, 1200, 1247, 1310, 1327, 1336, 1375, 1454, 1459, 1492, 1623, 1724, 1774, 3058, 3084, 3103, 3142, 3145, 3173, 3574, 3721
Zero-point energy: 352.3 kJ/mol
Entropy at 298.15 K (vibrations below 60 cm^-1 counted as 60): 453.3 J/(mol K)
Rotational constants (GHz): 2.705, 0.361, 0.331

NC(=O)CSC(=O)CC(F)(F)F, C5H6F3NO2S

Frequencies (harmonic, cm-1): 15, 37, 56, 72, 125, 150, 195, 216, 275, 330, 379, 398, 427, 505, 532, 539, 555, 559, 609, 654, 701, 786, 808, 862, 882, 898, 950, 1054, 1111, 1157, 1189, 1204, 1262, 1285, 1320, 1382, 1388, 1446, 1466, 1631, 1727, 1776, 3083, 3088, 3152, 3165, 3574, 3719
Zero-point energy: 315.2 kJ/mol
Entropy at 298.15 K (vibrations below 60 cm^-1 counted as 60): 467.3 J/(mol K)
Rotational constants (GHz): 1.619, 0.420, 0.400

NC(=O)CSC(=O)CCCO, C6H11NO3S

Frequencies (harmonic, cm-1): 30, 64, 67, 90, 111, 147, 204, 240, 277, 300, 320, 373, 421, 434, 477, 503, 523, 563, 576, 693, 716, 788, 860, 878, 883, 903, 934, 1009, 1045, 1094, 1104, 1115, 1181, 1208, 1234, 1267, 1298, 1369, 1388, 1389, 1398, 1428, 1436, 1471, 1485, 1521, 1637, 1740, 1760, 3034, 3047, 3049, 3071, 3089, 3098, 3106, 3155, 3559, 3711, 3805
Zero-point energy: 464.6 kJ/mol
Entropy at 298.15 K (vibrations below 60 cm^-1 counted as 60): 465.0 J/(mol K)
Rotational constants (GHz): 1.637, 0.606, 0.509